Reaction thermochemistry, calculated (isolated molecules, 298.15 K, machine-learned potential, ±0.7 kcal/mol)

| reaction | type | heat of reaction (kcal/mol) | ΔG (kcal/mol) |
| --- | --- | --- | --- |
| C#CNC(Cl)C(=O)O + hydrogen chloride (Cl) = C#CNCC(=O)O + chlorine (ClCl) | reverse of the chlorination of a saturated carbon | 28.5 | 27.7 |
| CN(C=Cc1ccc(Cl)c(Cl)c1)CC1CC1 + hydrogen chloride (Cl) = CN(C=Cc1ccc(Cl)cc1)CC1CC1 + chlorine (ClCl) | reverse of the chlorination of the aromatic ring | 27.8 | 27.0 |
| CC(=O)OCN + O=C(O)OCS = CC(=O)OCNC(=O)OCS + water (O) | reverse of the hydrolysis of the C(=O)-N bond | -8.2 | -6.2 |
| CC(F)(F)F + CCCNC(=O)NC = CCCNC(=O)NCC(F)(F)F + methane (C) | reverse of the exchange of groups with methane | -1.5 | 0.6 |
| CC(=O)OC(CCCO)C(=O)O + ammonia (N) = CC(=O)OC(CCCO)C(N)=O + water (O) | reverse of the hydrolysis of the C(=O)-N bond | -4.1 | -4.0 |
| N#CCC#CCCc1cccc([N+](=O)[O-])c1 + water (O) = N#CCC#CCCc1ccccc1 + nitric acid (O[N+](=O)[O-]) | reverse of the nitration of the aromatic ring with nitric acid | 31.4 | 29.6 |
| CCC(OC(=O)C[N+](=O)[O-])C1CCC1 = C=CC(OC(=O)C[N+](=O)[O-])C1CCC1 + hydrogen ([H][H]) | reverse of the hydrogenation of the C=C bond | 31.4 | 23.1 |
| methylcyclopropane (CC1CC1) + COC(Cc1ccc(F)cc1)OC = COC(Cc1ccc(F)cc1)(OC)C1CC1 + methane (C) | reverse of the exchange of groups with methane | -7.6 | -4.1 |